**Computed geometry and vibrations of Cc1ncc(Br)cn1, C5H5BrN2 (isolated molecules, Å, at the energy minimum)**

Harmonic vibrations (cm^-1): 11, 95, 206, 297, 306, 386, 409, 471, 645, 650, 757, 839, 943, 987, 1012, 1031, 1073, 1141, 1190, 1287, 1308, 1397, 1412, 1470, 1488, 1491, 1587, 1606, 3055, 3131, 3170, 3186, 3186
Zero-point energy: 58.9 kcal/mol
Entropy at 298.15 K (vibrations below 60 cm^-1 counted as 60): 368.8 J/(mol K)
Rotational constants (GHz): 5.892, 0.663, 0.599

13
Cc1ncc(Br)cn1
Br -1.5954 3.1364 1.3328
N 0.7066 0.5116 -0.8256
C -1.1569 0.3215 1.1496
H -1.8983 0.2151 1.9306
H 0.4544 2.5620 -0.7778
C 0.3165 -0.6506 -0.2887
H 1.2837 -1.7635 -1.8258
C 0.1426 1.6190 -0.3483
C -0.8081 1.5696 0.6586
C 0.9770 -1.8932 -0.7924
N -0.5972 -0.7909 0.6792
H 0.3068 -2.7416 -0.6947
H 1.8683 -2.0954 -0.1975